# Calculated reaction enthalpies from bond strengths (gas phase, 298.15 K, bond dissociation enthalpies in kcal/mol, machine-learned potential, ±0.4 kcal/mol)

O=C1CC1O + hydrogen chloride, Cl -> O=C1CC1(O)Cl + hydrogen, [H][H]
Broken: C-H in O=C1CC1O 90.6, Cl-H in hydrogen chloride, Cl 103.0
Formed: C-Cl in O=C1CC1(O)Cl 75.2, H-H in hydrogen, [H][H] 104.1
ΔH = 193.6 - 179.3 = 14.3 kcal/mol